## Calculated reaction enthalpies from bond strengths (gas phase, 298.15 K, bond dissociation enthalpies in kJ/mol, machine-learned potential, ±1.9 kJ/mol)

CSN1CCN=N1 + C -> CSC + C1CNN=N1; broken S-N in CSN1CCN=N1 235.8, C-H in C 438.0; formed S-C in CSC 304.5, N-H in C1CNN=N1 385.5; ΔH 673.8 - 690.0 = -16.2 kJ/mol

ClC1CN=NN1 + N -> NC1CN=NN1 + Cl; broken C-Cl in ClC1CN=NN1 327.4, N-H in N 448.6; formed C-N in NC1CN=NN1 341.1, Cl-H in Cl 431.1; ΔH 776.0 - 772.2 = 3.8 kJ/mol

ClCN1CCN=N1 + O -> OCCl + C1CNN=N1; broken C-N in ClCN1CCN=N1 331.6, O-H in O 496.4; formed C-O in OCCl 395.7, N-H in C1CNN=N1 385.5; ΔH 828.0 - 781.2 = 46.8 kJ/mol

FCC1CN=NN1 + C -> CF + CC1CN=NN1; broken F-C in FCC1CN=NN1 471.4, C-H in C 438.0; formed F-C in CF 461.5, C-H in CC1CN=NN1 427.0; ΔH 909.4 - 888.5 = 20.9 kJ/mol

FN1CCN=N1 + Cl -> FN1CC(Cl)N=N1 + [H][H]; broken C-H in FN1CCN=N1 358.5, Cl-H in Cl 431.1; formed C-Cl in FN1CC(Cl)N=N1 279.1, H-H in [H][H] 435.4; ΔH 789.6 - 714.5 = 75.1 kJ/mol